One bond to hydrogen stretched or pressed: computed positions (Å) and forces (kcal/mol/Å, ±0.2); atoms in the order of the SMILES, hydrogens last

molecule,bond,relaxed length (Å),length (Å),"force on H, away from its neighbour (kcal/mol/Å)",energy above the relaxed shape (kcal/mol)
CC(=O)C/C=C\C(=O)Cc1ccc([N+](=O)[O-])cc1,C1–H19,1.085,0.955,151.2,8.7
CC(=O)N/C=C\C=C/CF,C1–H13,1.086,0.956,149.3,8.5

CC(=O)C/C=C\C(=O)Cc1ccc([N+](=O)[O-])cc1

{"atoms": ["C", "C", "O", "C", "C", "C", "C", "O", "C", "C", "C", "C", "C", "N", "O", "O", "C", "C", "H", "H", "H", "H", "H", "H", "H", "H", "H", "H", "H", "H", "H"],
 "positions": [[-0.082, -0.631, 4.276], [0.649, -0.593, 2.964], [0.767, 0.423, 2.316], [1.245, -1.922, 2.512], [1.526, -2.006, 1.044], [0.621, -1.846, 0.07], [-0.811, -1.565, 0.312], [-1.331, -1.68, 1.408], [-1.612, -1.098, -0.888], [-1.01, 0.133, -1.518], [-0.895, 0.239, -2.904], [-0.355, 1.374, -3.491], [0.076, 2.4, -2.665], [0.658, 3.601, -3.276], [1.013, 4.501, -2.529], [0.753, 3.628, -4.494], [-0.013, 2.325, -1.283], [-0.56, 1.184, -0.714], [-0.235, 0.257, 4.592], [-1.036, -1.131, 4.106], [0.47, -1.21, 5.014], [2.166, -2.058, 3.081], [0.56, -2.713, 2.82], [2.55, -2.188, 0.746], [0.941, -1.883, -0.963], [-2.629, -0.907, -0.548], [-1.643, -1.905, -1.622], [-1.233, -0.574, -3.532], [-0.26, 1.473, -4.561], [0.344, 3.142, -0.677], [-0.611, 1.108, 0.364]],
 "forces": [[22.7, -134.1, -48.5], [0.0, -3.0, -0.8], [-0.3, 0.0, 1.2], [-0.3, 0.0, -1.3], [0.5, -0.2, 0.8], [-0.8, 0.1, -0.3], [-0.1, -0.2, -0.4], [-0.2, 0.2, -0.1], [0.6, -0.2, 0.2], [0.1, 0.5, 0.5], [-0.4, -1.1, -0.5], [0.2, 0.9, 0.1], [0.3, -0.2, 0.3], [-0.2, 0.1, 1.5], [0.0, -0.1, -0.3], [0.1, 0.1, -1.2], [0.0, 0.5, -0.5], [-0.1, -0.4, 0.3], [-24.2, 140.6, 50.2], [1.1, -1.9, -0.6], [0.3, -1.8, -0.7], [0.6, -0.1, 0.2], [0.0, 0.5, 0.0], [0.2, 0.1, 0.0], [0.1, -0.1, -0.1], [-0.2, 0.1, 0.1], [0.0, -0.1, 0.0], [0.0, 0.2, 0.1], [0.0, -0.1, -0.1], [0.0, -0.3, -0.1], [0.0, -0.1, -0.2]]}

CC(=O)N/C=C\C=C/CF

{"atoms": ["C", "C", "O", "N", "C", "C", "C", "C", "C", "F", "H", "H", "H", "H", "H", "H", "H", "H", "H", "H"],
 "positions": [[2.449, 1.683, -0.171], [0.973, 1.987, -0.17], [0.529, 3.107, -0.029], [0.162, 0.883, -0.31], [-1.218, 0.983, -0.28], [-2.084, -0.032, -0.429], [-1.756, -1.437, -0.692], [-0.885, -2.221, -0.04], [-0.112, -1.815, 1.164], [1.24, -1.626, 0.816], [2.796, 1.664, 0.861], [2.681, 0.726, -0.631], [2.907, 2.388, -0.627], [0.599, -0.018, -0.411], [-1.562, 1.998, -0.15], [-3.131, 0.234, -0.455], [-2.31, -1.891, -1.507], [-0.742, -3.237, -0.385], [-0.124, -2.591, 1.928], [-0.472, -0.879, 1.582]],
 "forces": [[-68.3, -104.9, 68.3], [-0.6, -3.3, 1.4], [0.5, 0.6, -0.3], [-0.7, -0.1, -0.2], [0.7, 0.6, -0.1], [-0.1, -1.1, 0.0], [-0.6, 0.4, -0.4], [-0.2, 0.0, 0.0], [0.4, -0.9, 0.1], [0.1, 0.2, 0.1], [-1.3, -1.8, 0.8], [-1.1, -1.1, 1.3], [71.5, 110.0, -71.3], [-0.1, 0.5, 0.2], [-0.1, 0.0, 0.0], [-0.2, 0.0, -0.1], [0.2, 0.1, 0.4], [0.0, -0.1, 0.0], [0.1, 0.3, -0.4], [-0.3, 0.4, 0.2]]}